Calculated conformers of OCc1ccc2cc(F)oc2c1 (isolated molecules, atoms numbered as in the SMILES, hydrogens last, ±0.4 kJ/mol)

conformer: shape, ΔE (kJ/mol)
1: H13-O1-C2-C3 -52°; O1-C2-C3-C4 -54°, 0.0
2: H13-O1-C2-C3 -177°; O1-C2-C3-C4 -174°, 3.0
3: H13-O1-C2-C3 173°; O1-C2-C3-C4 -33°, 4.9